Enthalpies of homolysis of Cc1ccc(N(C)C)o1, computed (gas phase, 298.15 K, ±0.5 kcal/mol):

| bond | radicals formed | enthalpy of homolysis (kcal/mol) |
| --- | --- | --- |
| C-H | Cc1c[c]c(N(C)C)o1 + hydrogen atom ([H]) | 120.2 |
| C-H | Cc1[c]cc(N(C)C)o1 + hydrogen atom ([H]) | 119.3 |
| C-C | methyl radical ([CH3]) + CN(C)c1cc[c]o1 | 112.9 |
| C-N | Cc1cc[c]o1 + C[N]C | 103.8 |
| C-H | [CH2]N(C)c1ccc(C)o1 + hydrogen atom ([H]) | 91.9 |
| C-H | [CH2]c1ccc(N(C)C)o1 + hydrogen atom ([H]) | 84.5 |
| C-N | C[N]c1ccc(C)o1 + methyl radical ([CH3]) | 59.8 |